**Computed bond dissociation enthalpies (isolated molecules, 298.15 K, some bonds left out, from a machine-learned potential, ±1.9 kJ/mol)**

C#CCC(=O)OC=C

bond  radicals formed                         bond dissociation enthalpy (kJ/mol)
C-C   [C]#C + [CH2]C(=O)OC=C                  495
C-C   C#C[CH2] + C=CO[C]=O                    334
C-O   C#CC[C]=O + C=C[O]                      317
C-O   C#CCC([O])=O + [CH]=C (vinyl radical)   422
C-H   [C]#CCC(=O)OC=C + [H] (hydrogen atom)   560
C-H   C#C[CH]C(=O)OC=C + [H] (hydrogen atom)  357
C-H   C#CCC(=O)O[C]=C + [H] (hydrogen atom)   475
C-H   [CH]=COC(=O)CC#C + [H] (hydrogen atom)  478

COCC(=O)N(C)CF

bond  radicals formed                            bond dissociation enthalpy (kJ/mol)
C-O   [CH3] (methyl radical) + CN(CF)C(=O)C[O]   353
C-O   C[O] (methoxy radical) + [CH2]C(=O)N(C)CF  338
C-C   [CH2]OC + CN([C]=O)CF                      340
C-N   COC[C]=O + C[N]CF                          384
C-N   COCC(=O)[N]CF + [CH3] (methyl radical)     388
C-N   C[N]C(=O)COC + [CH2]F                      403
C-F   [CH2]N(C)C(=O)COC + [F] (fluorine atom)    458
C-H   [CH2]OCC(=O)N(C)CF + [H] (hydrogen atom)   406
C-H   CO[CH]C(=O)N(C)CF + [H] (hydrogen atom)    377
C-H   [CH2]N(CF)C(=O)COC + [H] (hydrogen atom)   399

NC=CCC=O

bond  radicals formed                      bond dissociation enthalpy (kJ/mol)
C-N   [NH2] (amino radical) + [CH]=CCC=O   438
C-C   [CH]=CN + [CH2]C=O                   407
C-C   [CH2]C=CN + [CH]=O (formyl radical)  285
N-H   [NH]C=CCC=O + [H] (hydrogen atom)    371
C-H   N[C]=CCC=O + [H] (hydrogen atom)     452
C-H   NC=[C]CC=O + [H] (hydrogen atom)     473
C-H   NC=C[CH]C=O + [H] (hydrogen atom)    302
C-H   NC=CC[C]=O + [H] (hydrogen atom)     376

SCCCBr

bond  radicals formed                      bond dissociation enthalpy (kJ/mol)
C-S   [SH] (sulfanyl radical) + [CH2]CCBr  316
C-C   [CH2]S + [CH2]CBr                    343
C-C   [CH2]CS + [CH2]Br                    375
C-Br  [CH2]CCS + [Br] (bromine atom)       301
S-H   [S]CCCBr + [H] (hydrogen atom)       365
C-H   S[CH]CCBr + [H] (hydrogen atom)      396
C-H   SC[CH]CBr + [H] (hydrogen atom)      401
C-H   SCC[CH]Br + [H] (hydrogen atom)      415

FC(F)C1=NOCC1

bond  radicals formed                         bond dissociation enthalpy (kJ/mol)
C-F   [F] (fluorine atom) + F[CH]C1=NOCC1     442
C-C   F[CH]F + [C]1=NOCC1                     448
C-H   F[C](F)C1=NOCC1 + [H] (hydrogen atom)   391
C-H   FC(F)C1=NO[CH]C1 + [H] (hydrogen atom)  393
C-H   FC(F)C1=NOC[CH]1 + [H] (hydrogen atom)  355

COC(O)(F)CSC

bond  radicals formed                         bond dissociation enthalpy (kJ/mol)
C-O   [CH3] (methyl radical) + CSCC([O])(O)F  374
C-O   C[O] (methoxy radical) + CSC[C](O)F     411
C-O   CO[C](F)CSC + [OH] (hydroxyl radical)   452
C-F   CO[C](O)CSC + [F] (fluorine atom)       511
C-C   CO[C](O)F + [CH2]SC                     369
C-S   [CH2]C(O)(F)OC + C[S]                   324
C-S   COC(O)(F)C[S] + [CH3] (methyl radical)  313
C-H   [CH2]OC(O)(F)CSC + [H] (hydrogen atom)  416
O-H   COC([O])(F)CSC + [H] (hydrogen atom)    476
C-H   COC(O)(F)[CH]SC + [H] (hydrogen atom)   403
C-H   [CH2]SCC(O)(F)OC + [H] (hydrogen atom)  400

COCNC1CC1C

bond  radicals formed                        bond dissociation enthalpy (kJ/mol)
C-O   [CH3] (methyl radical) + CC1CC1NC[O]   348
C-O   C[O] (methoxy radical) + [CH2]NC1CC1C  348
C-N   [CH2]OC + CC1CC1[NH]                   336
C-N   COC[NH] + CC1[CH]C1                    395
C-C   COCNC1[CH]C1 + [CH3] (methyl radical)  415
C-H   [CH2]OCNC1CC1C + [H] (hydrogen atom)   401
C-H   CO[CH]NC1CC1C + [H] (hydrogen atom)    395
N-H   COC[N]C1CC1C + [H] (hydrogen atom)     390
C-H   COCN[C]1CC1C + [H] (hydrogen atom)     421
C-H   COCNC1[CH]C1C + [H] (hydrogen atom)    458
C-H   COCNC1C[C]1C + [H] (hydrogen atom)     446
C-H   [CH2]C1CC1NCOC + [H] (hydrogen atom)   411

N#CCCCCC(N)=O

bond  radicals formed                         bond dissociation enthalpy (kJ/mol)
C-C   [C]#N + [CH2]CCCC(N)=O                  514
C-C   [CH2]C#N + [CH2]CCC(N)=O                356
C-C   [CH2]CC#N + [CH2]CC(N)=O                387
C-C   [CH2]CCC#N + [CH2]C(N)=O                369
C-C   [CH2]CCCC#N + N[C]=O                    371
C-N   N#CCCCC[C]=O + [NH2] (amino radical)    418
C-H   N#C[CH]CCCC(N)=O + [H] (hydrogen atom)  387
C-H   N#CC[CH]CCC(N)=O + [H] (hydrogen atom)  418
C-H   N#CCC[CH]CC(N)=O + [H] (hydrogen atom)  419
C-H   N#CCCC[CH]C(N)=O + [H] (hydrogen atom)  395
N-H   N#CCCCCC([NH])=O + [H] (hydrogen atom)  476